# Vibrations, calculated (isolated molecules, harmonic)

## c1nnnc2cc(CO[C@@H]3[C@@H]4CCCC[C@@H]4[C@H]4CCC[C@H]43)ncc12, C19H24N4O

Harmonic vibrations (cm^-1): 15, 23, 31, 75, 95, 102, 139, 148, 170, 178, 212, 224, 256, 276, 302, 327, 354, 366, 382, 386, 435, 438, 460, 470, 475, 510, 532, 540, 565, 574, 638, 664, 696, 714, 740, 746, 794, 808, 809, 825, 839, 869, 871, 877, 888, 902, 916, 920, 929, 941, 949, 956, 962, 975, 976, 996, 1001, 1018, 1047, 1054, 1062, 1068, 1075, 1089, 1110, 1123, 1136, 1152, 1164, 1165, 1177, 1184, 1199, 1212, 1240, 1259, 1267, 1268, 1278, 1285, 1289, 1298, 1299, 1305, 1310, 1319, 1335, 1342, 1348, 1351, 1360, 1360, 1364, 1375, 1382, 1384, 1388, 1397, 1407, 1408, 1411, 1419, 1487, 1490, 1491, 1494, 1495, 1496, 1496, 1508, 1511, 1580, 1625, 1658, 2972, 2998, 3014, 3020, 3025, 3028, 3034, 3036, 3038, 3039, 3041, 3060, 3062, 3075, 3076, 3081, 3084, 3087, 3088, 3097, 3104, 3158, 3167, 3217
Zero-point energy: 1080.7 kJ/mol
Entropy at 298.15 K (vibrations below 60 cm^-1 counted as 60): 587.9 J/(mol K)
Rotational constants (GHz): 0.465, 0.125, 0.118

## c1nnnc2cc(CO[C@@H]3[C@@H]4CCCC[C@H]4[C@@H]4CCC[C@@H]43)ncc12, C19H24N4O

Harmonic vibrations (cm^-1): 7, 24, 39, 73, 76, 103, 129, 148, 167, 190, 194, 239, 250, 261, 278, 315, 334, 367, 384, 386, 431, 451, 460, 463, 490, 514, 523, 532, 544, 562, 622, 664, 692, 696, 748, 780, 796, 810, 824, 832, 844, 862, 866, 871, 890, 897, 899, 918, 933, 938, 954, 956, 963, 975, 992, 996, 1008, 1021, 1047, 1065, 1069, 1072, 1082, 1087, 1113, 1124, 1142, 1144, 1165, 1168, 1180, 1192, 1205, 1222, 1228, 1255, 1257, 1264, 1269, 1276, 1280, 1296, 1303, 1304, 1309, 1319, 1327, 1334, 1336, 1349, 1357, 1363, 1367, 1374, 1376, 1381, 1388, 1395, 1405, 1413, 1420, 1432, 1484, 1488, 1491, 1493, 1494, 1497, 1504, 1507, 1511, 1582, 1626, 1659, 2976, 2992, 2996, 3010, 3016, 3017, 3022, 3022, 3033, 3036, 3041, 3047, 3055, 3064, 3064, 3073, 3075, 3079, 3085, 3103, 3111, 3158, 3166, 3234
Zero-point energy: 1079.4 kJ/mol
Entropy at 298.15 K (vibrations below 60 cm^-1 counted as 60): 592.2 J/(mol K)
Rotational constants (GHz): 0.400, 0.132, 0.126

## CN[C@@]1(C(F)(F)F)CC[C@](OC)(C(C)(C)C)CSC1, C13H24F3NOS

Harmonic vibrations (cm^-1): 37, 54, 62, 77, 107, 120, 147, 152, 178, 213, 218, 231, 234, 244, 255, 269, 285, 291, 308, 321, 334, 347, 362, 370, 380, 397, 403, 408, 437, 456, 489, 508, 541, 553, 573, 595, 626, 673, 713, 762, 770, 794, 815, 847, 869, 880, 915, 951, 954, 965, 994, 1005, 1016, 1031, 1047, 1069, 1096, 1134, 1138, 1147, 1169, 1176, 1180, 1183, 1210, 1224, 1226, 1233, 1248, 1261, 1269, 1274, 1284, 1294, 1300, 1330, 1366, 1375, 1396, 1398, 1404, 1429, 1460, 1472, 1475, 1483, 1490, 1499, 1501, 1502, 1509, 1512, 1514, 1516, 1516, 1519, 1530, 1535, 1541, 3006, 3009, 3033, 3036, 3041, 3068, 3071, 3080, 3083, 3086, 3098, 3101, 3104, 3108, 3115, 3126, 3130, 3131, 3132, 3136, 3138, 3143, 3144, 3527
Zero-point energy: 966.7 kJ/mol
Entropy at 298.15 K (vibrations below 60 cm^-1 counted as 60): 604.5 J/(mol K)
Rotational constants (GHz): 0.570, 0.233, 0.226

## CC(=O)CN(C)C(=O)CCN, C7H14N2O2

Harmonic vibrations (cm^-1): 32, 44, 75, 84, 116, 124, 143, 178, 231, 294, 298, 328, 350, 395, 443, 456, 515, 580, 610, 655, 772, 822, 856, 885, 913, 942, 978, 1026, 1072, 1077, 1125, 1137, 1151, 1190, 1208, 1237, 1244, 1334, 1357, 1374, 1385, 1402, 1434, 1442, 1451, 1454, 1474, 1484, 1488, 1503, 1507, 1538, 1652, 1714, 1788, 3017, 3038, 3040, 3043, 3052, 3083, 3093, 3108, 3113, 3118, 3163, 3166, 3505, 3591
Zero-point energy: 565.2 kJ/mol
Entropy at 298.15 K (vibrations below 60 cm^-1 counted as 60): 473.8 J/(mol K)
Rotational constants (GHz): 2.032, 0.614, 0.548

## CCCCCCCSC, C8H18S

Harmonic vibrations (cm^-1): 31, 36, 66, 90, 118, 144, 182, 203, 243, 264, 298, 339, 398, 419, 526, 661, 730, 744, 760, 785, 847, 895, 909, 948, 962, 974, 1002, 1021, 1063, 1088, 1109, 1119, 1137, 1196, 1220, 1256, 1287, 1310, 1316, 1336, 1338, 1358, 1371, 1393, 1399, 1414, 1418, 1465, 1476, 1485, 1491, 1492, 1499, 1504, 1508, 1509, 1518, 3007, 3022, 3027, 3028, 3032, 3034, 3040, 3041, 3047, 3059, 3067, 3075, 3081, 3100, 3106, 3114, 3125, 3144
Zero-point energy: 650.9 kJ/mol
Entropy at 298.15 K (vibrations below 60 cm^-1 counted as 60): 460.9 J/(mol K)
Rotational constants (GHz): 3.197, 0.469, 0.457

## C#CO/N=C(\C#N)c1nscc1Br, C7H2BrN3OS

Harmonic vibrations (cm^-1): 3, 58, 64, 122, 123, 151, 188, 223, 270, 277, 339, 349, 392, 400, 500, 501, 546, 550, 626, 655, 679, 731, 773, 806, 872, 875, 895, 982, 1084, 1131, 1249, 1366, 1456, 1507, 1618, 2228, 2289, 3255, 3477
Zero-point energy: 201.0 kJ/mol
Entropy at 298.15 K (vibrations below 60 cm^-1 counted as 60): 476.8 J/(mol K)
Rotational constants (GHz): 0.646, 0.434, 0.259